# Reaction enthalpies from bond strengths (computed, gas phase, 298.15 K, bond dissociation enthalpies in kJ/mol, ±2 kJ/mol)

c1cc(C2CC2)ncc1C1CC1 + ClCl → Clc1nc(C2CC2)ccc1C1CC1 + Cl
Broken: C-H in c1cc(C2CC2)ncc1C1CC1 439.1, Cl-Cl in ClCl 242.0
Formed: C-Cl in Clc1nc(C2CC2)ccc1C1CC1 383.1, H-Cl in Cl 431.1
ΔH = 681.1 - 814.2 = -133.1 kJ/mol

CC(C)(C)c1cc(Br)no1 + O → CO + CC(C)c1cc(Br)no1
Broken: C-C in CC(C)(C)c1cc(Br)no1 314.5, O-H in O 496.4
Formed: C-O in CO 384.1, C-H in CC(C)c1cc(Br)no1 353.0
ΔH = 810.9 - 737.1 = 73.8 kJ/mol

COCCC(=O)Cc1cccs1 + ClCl → COCCl + O=C(CCl)Cc1cccs1
Broken: C-C in COCCC(=O)Cc1cccs1 338.9, Cl-Cl in ClCl 242.0
Formed: C-Cl in COCCl 349.0, C-Cl in O=C(CCl)Cc1cccs1 319.1
ΔH = 580.9 - 668.1 = -87.2 kJ/mol

O=C(O)C1CN(C2CC2)CCO1 + C → CC(=O)C1CN(C2CC2)CCO1 + O
Broken: C-O in O=C(O)C1CN(C2CC2)CCO1 456.8, C-H in C 438.0
Formed: C-C in CC(=O)C1CN(C2CC2)CCO1 357.5, O-H in O 496.4
ΔH = 894.8 - 853.9 = 40.9 kJ/mol